Vibrations of C#CC[C@@H](C#N)Oc1ccccc1, C11H9NO, computed (gas phase, harmonic)

Frequencies (harmonic, cm-1): 34, 55, 78, 87, 144, 201, 220, 264, 292, 330, 373, 417, 460, 512, 560, 597, 618, 656, 657, 675, 701, 763, 814, 827, 831, 902, 979, 981, 1000, 1015, 1017, 1046, 1098, 1110, 1116, 1172, 1200, 1223, 1266, 1310, 1334, 1361, 1378, 1381, 1485, 1493, 1533, 1641, 1652, 2187, 2292, 3049, 3070, 3120, 3189, 3196, 3208, 3214, 3219, 3462
Zero-point energy: 105.9 kcal/mol
Entropy at 298.15 K (vibrations below 60 cm^-1 counted as 60): 454.2 J/(mol K)
Rotational constants (GHz): 2.043, 0.410, 0.377